# Isomers, computed (gas phase, 298.15 K)

## C16H15NO5S2 (±0.04 eV)

| isomer | ΔH relative to the lowest isomer listed (eV) |
| --- | --- |
| C#Cc1cc(S(C)(=O)=O)ccc1OCCOC(=O)Nc1ccsc1 | 0.000 |
| CCOc1cc(Oc2ccccc2NS(=O)(=O)c2ccco2)cs1 | 0.130 |

## C7H12FNO (±0.009 eV)

| isomer | ΔH relative to the lowest isomer listed (eV) |
| --- | --- |
| NC(=O)[C@@H]1CCCC[C@H]1F | 0.000 |
| NC(=O)[C@@H]1CCCC[C@@H]1F | 0.021 |

## C6H12FN (±0.008 eV)

| isomer | ΔH relative to the lowest isomer listed (eV) |
| --- | --- |
| CN(C)C/C=C/CF | 0.000 |
| CN(C)C/C=C\CF | 0.076 |

## C10H18O2 (±0.01 eV)

| isomer | ΔH relative to the lowest isomer listed (eV) |
| --- | --- |
| CC(C)[C@@H]1CCC(=O)[C@H](CO)C1 | 0.000 |
| CC(C)[C@@H]1CCC(=O)[C@@H](CO)C1 | 0.124 |

## C7H8F2N2O (±0.02 eV)

| isomer | ΔH relative to the lowest isomer listed (eV) |
| --- | --- |
| CCOC(F)(F)c1ccncn1 | 0.000 |
| OCCc1cncc(C(F)F)n1 | 0.268 |
| C[C@@H](C=O)c1n[nH]cc1C(F)F | 0.508 |

## C8H15O2P (±0.009 eV)

| isomer | ΔH relative to the lowest isomer listed (eV) |
| --- | --- |
| C=C[C@@H](O/C=C\CO)P(C)C | 0.000 |
| C=C[C@@H](O/C=C/CO)P(C)C | 0.031 |

## C11H13N2O3P (±0.012 eV)

| isomer | ΔH relative to the lowest isomer listed (eV) |
| --- | --- |
| CP(C)CC(=O)/N=C/c1ccc([N+](=O)[O-])cc1 | 0.000 |
| CP(C)CC(=O)/N=C\c1ccc([N+](=O)[O-])cc1 | 0.154 |

## C16H24N4O2 (±0.014 eV)

| isomer | ΔH relative to the lowest isomer listed (eV) |
| --- | --- |
| O=C(N[C@@H]1CC[C@@H](CCc2ccnnc2)C1)N1C[C@@H]1CCO | 0.000 |
| O=C(N[C@@H]1CC[C@H](CCc2ccnnc2)C1)N1C[C@@H]1CCO | 0.146 |
| O=C(N[C@@H]1CC[C@@H](CCc2ccnnc2)C1)N1C[C@H]1CCO | 0.207 |
| O=C(N[C@@H]1CC[C@H](CCc2ccnnc2)C1)N1C[C@H]1CCO | 0.241 |